Enthalpies of isomers of C6H8O3 (calculated, gas phase, 298.15 K, machine-learned potential, ±0.008 eV)

isomer                     ΔH relative to the lowest isomer listed (eV)
CC#C[C@@H](O)[C@H](O)C=O   0.028
CC#C[C@@H](O)[C@@H](O)C=O  0.000